Vibrations (calculated, isolated molecules, harmonic):

**C#Cc1ccc2cc(-c3ccccc3)oc2c1, C16H10O**

Vibrational wavenumbers, cm⁻¹: 23, 51, 83, 108, 146, 190, 254, 273, 316, 320, 404, 414, 447, 462, 494, 498, 548, 612, 612, 626, 642, 661, 669, 693, 699, 748, 756, 775, 807, 835, 841, 856, 888, 933, 934, 965, 968, 990, 1007, 1016, 1044, 1064, 1102, 1136, 1156, 1174, 1198, 1203, 1241, 1286, 1306, 1318, 1340, 1364, 1376, 1457, 1485, 1517, 1527, 1605, 1624, 1636, 1658, 1665, 2163, 3183, 3190, 3194, 3199, 3209, 3210, 3216, 3220, 3261, 3464
Zero-point energy: 5.614 eV
Entropy at 298.15 K (vibrations below 60 cm^-1 counted as 60): 473.2 J/(mol K)
Rotational constants (GHz): 1.782, 0.210, 0.188

**C#Cc1ccc2cc(Br)oc2c1, C10H5BrO**

Vibrational wavenumbers, cm⁻¹: 69, 108, 134, 191, 254, 283, 294, 411, 431, 456, 461, 537, 614, 619, 627, 645, 665, 744, 755, 804, 827, 841, 889, 929, 964, 970, 1097, 1129, 1154, 1205, 1264, 1283, 1316, 1368, 1453, 1518, 1573, 1620, 1667, 2165, 3197, 3212, 3223, 3276, 3463
Zero-point energy: 3.143 eV
Entropy at 298.15 K (vibrations below 60 cm^-1 counted as 60): 413.9 J/(mol K)
Rotational constants (GHz): 2.750, 0.281, 0.255

**C#Cc1ccc2cc(C#C)oc2c1, C12H6O**

Vibrational wavenumbers, cm⁻¹: 70, 103, 124, 151, 252, 254, 352, 386, 390, 450, 462, 502, 532, 574, 614, 618, 643, 657, 664, 665, 689, 750, 759, 816, 844, 846, 890, 947, 971, 981, 1135, 1149, 1158, 1220, 1281, 1292, 1324, 1371, 1455, 1517, 1589, 1623, 1665, 2165, 2176, 3197, 3212, 3223, 3268, 3462, 3463
Zero-point energy: 3.651 eV
Entropy at 298.15 K (vibrations below 60 cm^-1 counted as 60): 417.5 J/(mol K)
Rotational constants (GHz): 2.848, 0.426, 0.371

**C#Cc1ccc2cc(C(C)=O)oc2c1, C12H8O2**

Vibrational wavenumbers, cm⁻¹: 58, 70, 102, 125, 136, 159, 259, 275, 311, 350, 412, 440, 461, 500, 537, 563, 594, 622, 645, 660, 664, 665, 746, 761, 827, 833, 865, 889, 926, 969, 974, 986, 1045, 1084, 1137, 1155, 1202, 1248, 1281, 1316, 1332, 1372, 1400, 1455, 1471, 1480, 1517, 1599, 1622, 1665, 1749, 2166, 3052, 3123, 3173, 3198, 3214, 3222, 3271, 3462
Zero-point energy: 4.426 eV
Entropy at 298.15 K (vibrations below 60 cm^-1 counted as 60): 452.2 J/(mol K)
Rotational constants (GHz): 2.193, 0.353, 0.305

**C#Cc1ccc2cc(C(F)(F)F)oc2c1, C11H5F3O**

Vibrational wavenumbers, cm⁻¹: 38, 62, 99, 119, 156, 229, 257, 287, 330, 372, 436, 451, 461, 466, 532, 548, 602, 623, 624, 646, 666, 703, 738, 756, 760, 826, 836, 857, 891, 941, 969, 974, 1095, 1135, 1155, 1197, 1209, 1223, 1249, 1283, 1319, 1368, 1391, 1459, 1519, 1616, 1656, 1670, 2167, 3199, 3214, 3225, 3274, 3462
Zero-point energy: 3.554 eV
Entropy at 298.15 K (vibrations below 60 cm^-1 counted as 60): 453.2 J/(mol K)
Rotational constants (GHz): 1.874, 0.287, 0.260

**C#Cc1ccc2cc(C)oc2c1, C11H8O**

Vibrational wavenumbers, cm⁻¹: 84, 125, 138, 163, 254, 257, 308, 402, 416, 440, 463, 523, 573, 611, 622, 646, 661, 683, 749, 759, 803, 840, 848, 889, 937, 967, 983, 1019, 1068, 1133, 1150, 1170, 1222, 1286, 1302, 1324, 1372, 1422, 1462, 1483, 1498, 1518, 1616, 1655, 1667, 2164, 3050, 3117, 3150, 3193, 3210, 3220, 3259, 3464
Zero-point energy: 4.174 eV
Entropy at 298.15 K (vibrations below 60 cm^-1 counted as 60): 405.6 J/(mol K)
Rotational constants (GHz): 2.972, 0.548, 0.464